Geometry and vibrations (computed, isolated molecules, Å, at the energy minimum):

**O=C(O)[C@H]1C[C@H]1/C=C\Oc1ccccc1, C12H12O3**

27
O=C(O)[C@H]1C[C@H]1/C=C\Oc1ccccc1
H 0.105 1.943 -4.095
C -0.049 -0.677 -1.971
C 0.723 -1.385 -4.130
H 1.729 0.177 3.338
C -1.213 -0.251 0.014
H -1.861 0.516 1.823
C 0.024 -0.586 2.124
C -0.149 0.634 -2.422
H 0.460 -2.697 -2.436
O -0.328 -1.041 -0.678
C -0.174 -0.973 3.553
H 0.341 -1.844 3.927
C 0.082 1.565 3.556
H -0.460 1.420 -1.748
C 0.181 0.923 -3.743
H 1.062 -2.172 -4.789
C 0.656 0.242 3.250
H 0.873 0.154 -5.623
H 0.573 3.342 3.821
H -1.147 -0.772 3.978
C 0.390 -1.690 -2.818
O -1.088 1.811 3.718
O 1.036 2.516 3.629
C -1.091 -0.054 1.325
H 0.746 -1.163 1.565
C 0.616 -0.078 -4.600
H -2.038 0.140 -0.568

Vibrational wavenumbers, cm⁻¹: 17, 34, 44, 60, 118, 145, 165, 227, 264, 308, 346, 420, 428, 448, 498, 520, 578, 612, 622, 656, 677, 704, 762, 768, 783, 820, 830, 842, 864, 891, 911, 939, 953, 981, 999, 1013, 1016, 1042, 1058, 1083, 1099, 1119, 1138, 1166, 1171, 1187, 1197, 1226, 1261, 1286, 1316, 1324, 1352, 1355, 1452, 1454, 1492, 1496, 1530, 1639, 1649, 1723, 1801, 3150, 3178, 3185, 3192, 3194, 3204, 3209, 3213, 3214, 3217, 3250, 3772
Zero-point energy: 135.6 kcal/mol
Entropy at 298.15 K (vibrations below 60 cm^-1 counted as 60): 485.9 J/(mol K)
Rotational constants (GHz): 1.468, 0.240, 0.224

**O=C(O)[C@H]1C[C@@H]1/C=C/c1ccccc1, C12H12O2**

26
O=C(O)[C@H]1C[C@@H]1/C=C/c1ccccc1
H -3.880 3.220 -2.557
C 1.995 -0.766 1.925
H -1.266 -0.145 -2.203
C 0.729 -0.390 -0.313
O 3.573 -3.204 1.414
C 0.077 0.722 0.045
C -2.512 3.269 -0.903
C -1.603 0.814 -1.834
C -3.082 2.708 -2.038
H 2.728 -1.232 -0.072
C 2.376 -3.255 1.555
H -2.863 4.223 -0.533
C 1.817 -1.013 0.472
C -2.622 1.477 -2.500
C -1.489 2.604 -0.238
O 1.724 -4.409 1.808
H 1.293 -0.124 2.434
H 0.411 -2.311 1.626
H 0.379 1.227 0.956
C -1.014 1.370 -0.692
H 3.004 -0.768 2.305
H -3.063 1.033 -3.381
H 0.473 -0.896 -1.237
C 1.458 -2.105 1.472
H 2.402 -5.095 1.845
H -1.045 3.045 0.646

Vibrational wavenumbers, cm⁻¹: 14, 41, 59, 80, 91, 167, 187, 227, 284, 334, 408, 430, 446, 488, 523, 606, 627, 634, 643, 701, 756, 766, 813, 831, 850, 857, 898, 904, 929, 954, 987, 990, 1006, 1017, 1046, 1050, 1085, 1091, 1102, 1116, 1147, 1170, 1173, 1202, 1227, 1238, 1300, 1304, 1336, 1346, 1365, 1394, 1454, 1484, 1504, 1534, 1627, 1650, 1704, 1802, 3148, 3154, 3157, 3162, 3172, 3182, 3191, 3199, 3209, 3213, 3253, 3773
Zero-point energy: 132.7 kcal/mol
Entropy at 298.15 K (vibrations below 60 cm^-1 counted as 60): 472.5 J/(mol K)
Rotational constants (GHz): 2.396, 0.231, 0.221

**O=C(O)[C@H]1C[C@@H]1/C=C\c1ccccc1, C12H12O2**

26
O=C(O)[C@H]1C[C@@H]1/C=C\c1ccccc1
C 0.762 -0.896 0.793
H -2.249 -1.233 -0.273
H -2.933 0.928 1.401
H -1.000 1.337 2.649
H 2.273 -2.200 0.020
C -1.998 0.536 1.017
C -2.076 -0.163 -0.291
C 2.074 -1.263 0.522
H 1.343 2.043 2.365
C -0.892 0.748 1.745
C 2.860 0.757 1.563
C 1.548 1.118 1.842
H 3.672 1.401 1.867
C 3.127 -0.435 0.896
H -0.528 1.129 -1.237
H -3.232 -0.060 -2.170
O 0.529 -0.412 -2.865
H -2.984 1.560 -1.342
H -0.044 -1.560 0.516
C -1.177 0.286 -1.419
C -0.645 -0.764 -2.306
H 4.146 -0.721 0.681
C -2.670 0.534 -1.466
C 0.478 0.309 1.444
O -1.177 -1.825 -2.528
H 0.792 -1.154 -3.425

Vibrational wavenumbers, cm⁻¹: 31, 38, 67, 70, 135, 159, 217, 254, 303, 346, 413, 430, 461, 504, 561, 605, 626, 634, 693, 711, 732, 759, 788, 806, 835, 846, 861, 938, 938, 976, 990, 996, 1007, 1017, 1022, 1050, 1079, 1095, 1104, 1119, 1147, 1172, 1173, 1201, 1210, 1230, 1253, 1298, 1330, 1357, 1373, 1432, 1460, 1480, 1502, 1533, 1623, 1650, 1685, 1799, 3142, 3147, 3149, 3163, 3173, 3183, 3193, 3204, 3210, 3215, 3247, 3770
Zero-point energy: 132.8 kcal/mol
Entropy at 298.15 K (vibrations below 60 cm^-1 counted as 60): 463.7 J/(mol K)
Rotational constants (GHz): 1.049, 0.550, 0.408